# Bonds broken and formed, computed (isolated molecules, 298.15 K, bond dissociation enthalpies in kJ/mol, machine-learned potential, ±2 kJ/mol)

O=C(O)OCc1ccc(F)cc1 + OO (hydrogen peroxide) -> Oc1ccc(F)cc1 + O=C(O)OCO
Broken: C-C in O=C(O)OCc1ccc(F)cc1 433.0, O-O in OO (hydrogen peroxide) 209.5
Formed: C-O in Oc1ccc(F)cc1 464.7, C-O in O=C(O)OCO 424.6
ΔH = 642.5 - 889.3 = -246.8 kJ/mol

OBCCl + OO (hydrogen peroxide) -> OB(O)CCl + O (water)
Broken: B-H in OBCCl 440.6, O-O in OO (hydrogen peroxide) 209.5
Formed: B-O in OB(O)CCl 624.3, H-O in O (water) 496.4
ΔH = 650.1 - 1120.7 = -470.6 kJ/mol